## Vibrations (calculated, gas phase, harmonic)

### CO[C@H]1CO[C@@](Br)(OCS(N)(=O)=O)SC1, C6H12BrNO5S2

Frequencies (harmonic, cm-1): 13, 38, 55, 73, 85, 134, 140, 158, 163, 202, 232, 258, 285, 302, 314, 332, 367, 379, 393, 439, 459, 497, 502, 517, 533, 580, 639, 703, 754, 768, 823, 869, 887, 894, 946, 969, 1015, 1035, 1085, 1089, 1110, 1139, 1151, 1183, 1196, 1209, 1213, 1249, 1250, 1285, 1322, 1356, 1367, 1387, 1423, 1440, 1462, 1474, 1483, 1492, 1502, 1522, 1592, 2964, 3001, 3060, 3064, 3068, 3069, 3127, 3144, 3146, 3151, 3540, 3660
Zero-point energy: 531 kJ/mol
Entropy at 298.15 K (vibrations below 60 cm^-1 counted as 60): 547.1 J/(mol K)
Rotational constants (GHz): 0.635, 0.230, 0.197

### CO[C@H]1CO[C@H](N(C)C)N[C@H]1C(F)F, C8H16F2N2O2

Frequencies (harmonic, cm-1): 53, 69, 80, 88, 123, 152, 158, 193, 217, 223, 246, 259, 271, 306, 350, 379, 398, 426, 467, 503, 529, 612, 629, 654, 788, 805, 857, 899, 960, 987, 1028, 1046, 1060, 1075, 1108, 1116, 1127, 1128, 1147, 1161, 1186, 1196, 1198, 1212, 1240, 1251, 1278, 1314, 1342, 1348, 1361, 1377, 1400, 1416, 1421, 1428, 1436, 1439, 1469, 1484, 1492, 1493, 1505, 1507, 1514, 1516, 1520, 1530, 2989, 3000, 3002, 3010, 3013, 3038, 3048, 3077, 3083, 3091, 3115, 3124, 3140, 3146, 3155, 3553
Zero-point energy: 671 kJ/mol
Entropy at 298.15 K (vibrations below 60 cm^-1 counted as 60): 502.9 J/(mol K)
Rotational constants (GHz): 0.948, 0.501, 0.393